Calculated isomers (gas phase, 298.15 K)

**C11H18NOP (±3 kJ/mol)**

isomer,ΔH relative to the lowest isomer listed (kJ/mol)
Cc1ccc(OP(C)C)c(N(C)C)c1,0.0
CP(C)c1cccnc1C(C)(C)CO,14.9
CNc1c(C)cccc1[C@H](O)P(C)C,20.5
CCOc1cc(CN)cc(P(C)C)c1,33.2
C[C@H](CP(C)C)[C@@H]1[C@H](C#N)C[C@H]1C=O,98.6

**C7H12N2O2 (±0.9 kJ/mol)**

isomer,ΔH relative to the lowest isomer listed (kJ/mol)
C/N=C(/C[N+](=O)[O-])C1CCC1,0.0
C/N=C(\C[N+](=O)[O-])C1CCC1,5.0